Isomers of C6H12O3 (calculated, gas phase, 298.15 K, machine-learned potential, ±1.7 kJ/mol):

isomer: relative enthalpy (kJ/mol)
OO[C@@H]1CCC[C@H](O)C1: 252.0
COCC1(C)OCCO1: 121.9
CC1(CCO)OCCO1: 69.4
O[C@@H]1CC[C@H](O)[C@H](O)C1: 0.0